Computed conformers (gas phase, atoms numbered as in the SMILES, hydrogens last, ±0.1 kcal/mol):

C=C(/C=C/CF)CF:

conformer: shape | energy above the lowest (kcal/mol)
- 1: C1-C2-C3-C4 180°; C3-C4-C5-F6 -122°; C1-C2-C7-F8 -1° | 0.00
- 2: C1-C2-C3-C4 38°; C3-C4-C5-F6 1°; C1-C2-C7-F8 3° | 2.35

C=C(/C=C\CF)CF:

- 1: C1-C2-C3-C4 42°; C3-C4-C5-F6 142°; C1-C2-C7-F8 4° | 0.00
- 2: C1-C2-C3-C4 38°; C3-C4-C5-F6 145°; C1-C2-C7-F8 -125° | 0.34
- 3: C1-C2-C3-C4 -43°; C3-C4-C5-F6 93°; C1-C2-C7-F8 -4° | 0.43
- 4: C1-C2-C3-C4 180°; C3-C4-C5-F6 -153°; C1-C2-C7-F8 122° | 0.66
- 5: C1-C2-C3-C4 180°; C3-C4-C5-F6 -180°; C1-C2-C7-F8 0° | 1.58

CN[C@@]1(C)SSC[C@@]1(CCO)NC/N=N/c1cnn[nH]1:

- 1: C1-N2-C3-C4 -50°; C7-C8-C9-C10 -53°; C8-C9-C10-O11 -90°; C9-C10-O11-H34 83°; C7-C8-N12-C13 -47°; hydrogen bond N12-H···N2 2.10 Å | 0.00
- 2: C1-N2-C3-C4 -79°; C7-C8-C9-C10 -58°; C8-C9-C10-O11 163°; C9-C10-O11-H34 174°; C7-C8-N12-C13 -79° | 0.84
- 3: C1-N2-C3-C4 -162°; C7-C8-C9-C10 151°; C8-C9-C10-O11 172°; C9-C10-O11-H34 176°; C7-C8-N12-C13 -46°; hydrogen bond N12-H···N2 2.11 Å | 1.11
- 4: C1-N2-C3-C4 -66°; C7-C8-C9-C10 58°; C8-C9-C10-O11 -69°; C9-C10-O11-H34 -44°; C7-C8-N12-C13 178° | 1.41
- 5: C1-N2-C3-C4 -78°; C7-C8-C9-C10 41°; C8-C9-C10-O11 -66°; C9-C10-O11-H34 -26°; C7-C8-N12-C13 -75° | 2.99

CC(C)[C@@H](C=O)CCl:

- 1: C1-C2-C4-C5 -61°; C2-C4-C5-O6 118°; C2-C4-C7-Cl8 60° | 0.00
- 2: C1-C2-C4-C5 -73°; C2-C4-C5-O6 105°; C2-C4-C7-Cl8 164° | 0.20
- 3: C1-C2-C4-C5 -174°; C2-C4-C5-O6 -100°; C2-C4-C7-Cl8 -176° | 0.60
- 4: C1-C2-C4-C5 -73°; C2-C4-C5-O6 -15°; C2-C4-C7-Cl8 165° | 0.80
- 5: C1-C2-C4-C5 -79°; C2-C4-C5-O6 122°; C2-C4-C7-Cl8 68° | 0.98

Cc1ccc([P@@](C)CNC(=O)c2ccccc2)o1:

- 1: C4-C5-P6-C7 133°; C5-P6-C8-N9 -56°; P6-C8-N9-C10 -103°; C8-N9-C10-O11 -12°; N9-C10-C12-C13 -28° | 0.00
- 2: C4-C5-P6-C7 134°; C5-P6-C8-N9 -176°; P6-C8-N9-C10 106°; C8-N9-C10-O11 4°; N9-C10-C12-C13 25° | 2.60
- 3: C4-C5-P6-C7 134°; C5-P6-C8-N9 69°; P6-C8-N9-C10 -167°; C8-N9-C10-O11 -2°; N9-C10-C12-C13 154° | 3.07

N=C(Cc1ccncc1)OCC1CC1:

- 1: N1-C2-C3-C4 0°; C2-C3-C4-C5 88°; N1-C2-O10-C11 -1°; C2-O10-C11-C12 -180°; O10-C11-C12-C13 -151° | 0.00
- 2: N1-C2-C3-C4 -107°; C2-C3-C4-C5 -77°; N1-C2-O10-C11 5°; C2-O10-C11-C12 175°; O10-C11-C12-C13 -148° | 0.68
- 3: N1-C2-C3-C4 -1°; C2-C3-C4-C5 85°; N1-C2-O10-C11 0°; C2-O10-C11-C12 -180°; O10-C11-C12-C13 -35° | 0.90
- 4: N1-C2-C3-C4 110°; C2-C3-C4-C5 105°; N1-C2-O10-C11 -2°; C2-O10-C11-C12 -178°; O10-C11-C12-C13 81° | 0.94